**Snake of single atoms of C, H and S, CH6S5, computed**

Start (Å):
H (0.02, -0.03, 0.12); H (0.78, 1.31, 0.09); S (1.94, 2.00, -0.01); C (3.10, 1.06, -0.03); S (3.94, -0.32, -0.11); H (4.76, -1.41, 0.11); H (6.03, -1.93, 0.00); S (7.08, -0.89, -0.03); S (7.92, 0.44, -0.01); S (8.74, 1.75, -0.01); H (10.07, 1.77, -0.04); H (11.11, 0.70, -0.00)

Relaxed: H2S3, CS2 and 2 H2
Energy released: 541 kcal/mol, ±2%

**Spring of single atoms of Ca and F, Ca13F12**

Start (Å):
Ca (3.66, 0.05, 0.02); F (2.99, 2.23, 0.51); Ca (1.00, 3.48, 0.99); Ca (-1.25, 3.40, 1.41); F (-3.17, 2.01, 2.03); F (-3.62, -0.33, 2.38); Ca (-2.74, -2.50, 2.95); F (-0.69, -3.59, 3.44); F (1.52, -3.30, 4.06); F (3.16, -1.70, 4.39); Ca (3.65, 0.66, 4.97); Ca (2.43, 2.74, 5.47); Ca (0.30, 3.58, 5.94); F (-1.92, 3.13, 6.38); Ca (-3.39, 1.44, 6.92); F (-3.36, -0.91, 7.40); Ca (-2.16, -2.84, 7.95); F (-0.03, -3.77, 8.35); F (2.21, -2.85, 8.81); Ca (3.55, -1.13, 9.27); Ca (3.43, 1.22, 9.85); F (2.03, 2.90, 10.37); Ca (-0.33, 3.61, 10.82); Ca (-2.37, 2.76, 11.35); F (-3.69, 0.74, 11.84)

Relaxed: Ca13F12
Energy released: 44.0 eV, ±2%

Relaxed positions (Å):
Ca 2.79 0.72 2.27
F 1.98 2.33 1.10
Ca 0.50 3.46 2.13
Ca -3.08 2.71 3.26
F -4.58 1.78 4.52
F -2.00 1.04 4.20
Ca -0.16 0.08 4.91
F 0.19 -1.96 5.70
F 3.92 1.17 4.14
F 3.56 -2.86 5.79
Ca 4.12 -0.90 5.08
Ca 2.67 2.55 5.43
Ca -0.73 4.51 5.51
F -2.62 3.46 5.34
Ca -3.18 1.36 6.13
F -2.06 -0.56 6.35
Ca -1.00 -1.95 7.72
F 1.28 -1.78 8.27
F -0.20 -3.98 7.50
Ca 1.64 -3.28 6.63
Ca 2.41 0.10 8.39
F 1.36 1.47 9.65
Ca -0.04 2.64 8.54
Ca -3.32 0.33 9.88
F -2.23 -1.41 9.42